Calculated dissociation curves (gas phase, molecules kept rigid in the shapes that they have in contact, zero with the same shapes far apart, machine-learned potential, ±0.1 kcal/mol)

**C[C@@H]([SiH3])CN and c1cnc[nH]1, N···H**

distance (Å): energy (kcal/mol)
1.56: -3.7
1.76: -7.8
1.96: -8.7
2.16: -8.2
2.36: -7.2
2.66: -5.6
2.96: -4.2
3.46: -2.6
3.96: -1.7
4.96: -0.8
5.96: -0.4
7.96: -0.2

**COCCO[SiH3] and N (ammonia), O···H**

1.77: -1.6
1.97: -3.8
2.17: -4.3
2.37: -4.0
2.57: -3.5
2.87: -2.7
3.17: -2.0
3.67: -1.2
4.17: -0.8
5.17: -0.3
6.17: -0.2
8.17: -0.1